**Electron affinities of radicals, computed (gas phase, 298.15 K, ±2 kJ/mol)**

radical	anion	electron affinity (kJ/mol)
C[C](CN(C)C)C(N)=O	C[C-](CN(C)C)C(N)=O	132.1
CC(CN(C)C)C([NH])=O	CC(CN(C)C)C([NH-])=O	274.8